## Geometry (computed, gas phase, Å, at the energy minimum)

33
C11H19NOS
H 0.7570 -1.4841 -2.5842
C 0.8546 -2.4300 1.6788
H -1.7957 0.5026 1.2245
C -1.6878 4.2878 -0.1206
H -1.0867 -2.5498 -1.1026
C -0.2958 -2.9393 -0.4589
H 0.3086 3.9920 0.5716
H 2.1364 0.0602 -1.2015
H -2.4698 1.5680 -0.0023
H 2.2726 -3.2292 3.2582
H -2.1258 4.0224 1.7161
H -0.0122 1.9963 1.5224
C 0.5331 -0.5984 0.0688
H -1.0018 -1.6774 1.1315
O -2.1990 4.7651 1.1062
H 0.8152 0.0587 0.8938
C -0.0481 -1.9056 0.6496
C -0.4777 3.4008 0.1039
N -0.8286 2.3224 1.0267
S -0.7096 0.3016 -0.9113
C -1.5408 1.2140 0.4408
H 2.5472 -1.2707 -0.1214
C 1.6143 -2.8526 2.5153
H 0.7285 -3.9084 -2.0824
H -2.4605 3.7420 -0.6737
C 1.4894 -1.8945 -1.8831
C 0.9558 -3.1947 -1.2899
H -0.6594 -3.8633 -0.0103
C 1.7705 -0.8770 -0.7825
H 1.7253 -3.6481 -0.6599
H 2.4011 -2.0817 -2.4509
H -1.4057 5.1518 -0.7200
H -0.1046 3.0192 -0.8526

Structure: C#C[C@@H]1CCCC[C@H]1SCNCCO

23
C9H14
C 1.0486 1.4515 -0.8127
H 2.6862 0.0668 -0.7395
H 1.5433 -1.9448 -0.2595
C -0.7910 1.2307 0.9963
C 0.9161 -1.0742 -0.4587
H 0.6313 -1.1329 -1.5128
H -1.6295 1.8125 1.3814
H -2.2561 -0.3285 0.7789
H -0.5837 2.7940 -0.4677
H -0.2211 0.9169 1.8747
H 1.9477 0.3390 0.8200
H 1.8080 2.1759 -1.1113
H -0.0496 -1.2978 1.4399
C -0.3535 -1.2125 0.3911
C 1.7246 0.2033 -0.2423
H -1.5633 0.1766 -0.7453
H 0.6234 2.8203 0.7929
H 0.5328 1.1642 -1.7324
C -1.6091 -3.4698 -0.2911
C -1.0403 -2.4562 0.0313
H -2.1088 -4.3649 -0.5659
C -1.3242 -0.0234 0.3025
C 0.0682 2.1533 0.1299

Structure: C#CC1CCCCCC1

26
C10H13F3
C 1.0999 1.3907 -1.1330
C -1.8419 -0.8916 -1.4643
H 2.1189 -1.0490 -0.1177
H -3.5056 -0.2434 2.7695
C 2.0659 1.1205 0.0165
H 3.0810 1.3034 -0.3412
C -1.7031 -0.7273 1.4834
F -2.1191 -2.1879 -1.2694
C 0.7260 -0.4970 1.4628
C -0.5059 -1.0187 0.6909
C -0.5776 -0.4692 -0.7462
H -0.9646 1.4296 -1.6845
H 0.2117 -0.9701 -1.3105
H 1.8842 1.8495 0.8117
H 2.8518 -0.3775 1.3145
H 0.4583 0.4435 1.9473
F -2.9192 -0.1931 -1.1022
H -0.7253 1.5366 0.0434
H 0.9151 -1.2064 2.2685
F -1.7004 -0.7211 -2.7908
C -0.3630 1.0441 -0.8617
H 1.1700 2.4465 -1.3999
C -2.6525 -0.4650 2.1778
H 1.4204 0.8297 -2.0157
H -0.4233 -2.1040 0.6073
C 1.9981 -0.2730 0.6434

Structure: C#C[C@@H]1CCCCC[C@@H]1C(F)(F)F

28
C10H17N
H -0.0518 0.1238 -2.2528
C 1.2417 0.7070 0.3529
N -0.2366 -2.0371 2.5447
H -0.4053 3.0583 -1.6073
H 1.3968 -0.7588 2.6410
C -0.0366 -2.7078 -1.3314
C 0.7857 2.0904 -0.1152
H 1.6566 0.1315 -0.4802
C -0.9462 -0.6450 0.1075
C -1.5968 0.4122 -0.8037
H 0.0607 2.4709 0.6086
H 0.1939 -2.5750 3.2843
H 2.0566 0.8308 1.0706
H 1.4364 -1.8031 1.2242
H -2.4735 -0.0516 -1.2574
H 0.3194 -3.5272 -1.9049
H -0.3733 0.5656 1.7474
C 0.1831 2.1421 -1.5210
H -0.6205 -2.7118 1.8949
H -1.9629 1.2304 -0.1779
C 0.7738 -1.2187 1.8730
H -1.2924 1.2280 -2.7692
H 1.6283 2.7828 -0.0821
C -0.6846 0.9439 -1.9090
C 0.1444 -0.0993 1.0486
H -1.7334 -1.0367 0.7563
H 0.9884 2.2288 -2.2536
C -0.4519 -1.7745 -0.6883

Structure: C#C[C@@H]1CCCCC[C@@H]1CN

28
C10H17N
H 2.9318 -1.5460 -1.0854
H 0.6370 -0.3909 1.3844
H 0.9790 -1.4888 -2.5063
C 1.9691 -1.3551 -0.6069
H -0.6874 -1.9800 -0.0013
C 0.7410 0.4670 0.7102
C -0.9472 -0.1528 -1.1522
C -0.6341 0.7285 0.0593
H -1.8790 -0.4596 1.3406
H -2.0199 -0.0607 -1.3233
H -1.2404 -2.2210 -1.6382
C 1.8775 0.1327 -0.2745
H 2.8179 0.4376 0.1845
H -0.4595 0.2561 -2.0401
H 1.7663 0.7313 -1.1820
H -0.6337 1.7692 -0.2812
C -0.5567 -1.6275 -1.0292
H -1.3703 1.0705 2.0492
H -2.9185 2.1614 0.5872
H -3.7319 0.9488 1.2913
C 1.4122 2.5851 2.1950
C 0.8673 -1.9082 -1.5019
H 1.6841 3.4277 2.7803
H 1.9810 -1.9118 0.3353
N -2.9852 1.1531 0.6417
C 1.1073 1.6192 1.5396
H 1.0130 -2.9861 -1.6005
C -1.7210 0.6002 1.1246

Structure: C#C[C@@H]1CCCCC[C@H]1CN

28
C10H15NO2
H -3.2939 0.4133 -2.6467
C 1.0788 -0.4871 -3.1037
H -2.2316 -0.4027 1.5556
H 1.8592 -0.5158 2.7741
C -1.8303 1.1759 -1.4738
H 0.6245 2.0508 -1.2334
C 0.6071 1.0003 -0.9359
H -0.5153 -0.6296 3.2579
C -0.1928 -0.3657 2.2477
H 1.4024 -1.3474 -0.1081
C 1.2023 -0.9349 2.0080
H -2.5016 -0.7344 -1.5985
O -1.8461 2.3251 -1.8735
C 1.8278 -0.6727 0.6326
C 1.7021 0.7705 0.1209
H 1.2693 -1.0746 -3.9668
H 2.6419 1.0722 -0.3412
C 0.8637 0.1920 -2.1313
H -0.1568 0.7251 2.2297
H -1.3741 -1.9401 1.3763
H -0.9888 1.3866 0.4435
H 2.8857 -0.9281 0.7069
H 1.5333 1.4619 0.9506
C -0.8147 0.7395 -0.4193
N -2.6851 0.2124 -1.8753
O -0.9806 -0.6203 -0.0751
C -1.2689 -0.8583 1.2982
H 1.1825 -2.0140 2.1804

Structure: C#C[C@@H]1CCCCCO[C@@H]1C(N)=O